Distorted molecules, computed positions (Å), relaxed positions (Å), forces (eV/Å, ±0.009) and work on the way back, half of force times distance (eV). Atoms in the order of the SMILES, hydrogens last

C=C(/C=C\CN)c1ccc(N)cc1:

C1: at (0.455, -0.652, 2.176); relaxed (0.455, -0.652, 2.176); force (-0.009, -0.008, -0.001); work (0.000)
C2: at (0.226, 0.163, 1.134); relaxed (0.226, 0.163, 1.134); force (-0.009, 0.020, -0.025); work (0.000)
C3: at (1.066, 1.350, 0.885); relaxed (1.066, 1.350, 0.885); force (-0.017, -0.028, 0.000); work (0.000)
C4: at (2.405, 1.399, 0.897); relaxed (2.405, 1.399, 0.897); force (0.001, 0.021, -0.020); work (0.000)
C5: at (3.352, 0.259, 1.096); relaxed (3.352, 0.259, 1.096); force (0.099, 0.049, 0.110); work (0.000)
N6: at (4.437, 0.366, 0.117); relaxed (4.437, 0.366, 0.117); force (2.784, 0.873, 7.160); work (0.000)
C7: at (-0.888, -0.068, 0.188); relaxed (-0.888, -0.068, 0.188); force (0.011, -0.012, 0.024); work (0.000)
C8: at (-0.779, 0.326, -1.147); relaxed (-0.779, 0.326, -1.147); force (-0.007, 0.002, -0.006); work (0.000)
C9: at (-1.799, 0.088, -2.058); relaxed (-1.799, 0.088, -2.058); force (0.012, 0.002, 0.000); work (0.000)
C10: at (-2.973, -0.548, -1.655); relaxed (-2.973, -0.548, -1.655); force (-0.022, -0.003, 0.013); work (0.000)
N11: at (-3.979, -0.843, -2.577); relaxed (-3.979, -0.843, -2.577); force (0.006, 0.026, -0.043); work (0.000)
C12: at (-3.099, -0.933, -0.318); relaxed (-3.099, -0.933, -0.318); force (0.031, 0.006, -0.006); work (0.000)
C13: at (-2.075, -0.692, 0.584); relaxed (-2.075, -0.692, 0.584); force (-0.008, -0.001, -0.010); work (0.000)
H14: at (-0.137, -1.543, 2.335); relaxed (-0.137, -1.543, 2.335); force (0.007, 0.004, 0.003); work (0.000)
H15: at (1.232, -0.430, 2.892); relaxed (1.232, -0.430, 2.892); force (0.005, -0.001, 0.008); work (0.000)
H16: at (0.528, 2.261, 0.644); relaxed (0.528, 2.261, 0.644); force (0.001, 0.006, 0.003); work (0.000)
H17: at (2.885, 2.350, 0.697); relaxed (2.885, 2.350, 0.697); force (0.003, 0.003, 0.008); work (0.000)
H18: at (3.803, 0.331, 2.089); relaxed (3.803, 0.331, 2.089); force (-0.041, -0.011, -0.013); work (0.000)
H19: at (2.809, -0.689, 1.057); relaxed (2.809, -0.689, 1.057); force (0.009, -0.008, -0.015); work (0.000)
H20: at (5.124, -0.359, 0.276); relaxed (5.124, -0.359, 0.276); force (0.041, 0.086, 0.129); work (0.000)
H21: at (4.115, 0.236, -0.702); relaxed (4.071, 0.218, -0.814); force (-2.882, -1.006, -7.361); work (0.485)
H22: at (0.125, 0.816, -1.484); relaxed (0.125, 0.816, -1.484); force (0.004, 0.003, 0.000); work (0.000)
H23: at (-1.683, 0.391, -3.090); relaxed (-1.683, 0.391, -3.090); force (0.000, 0.001, -0.006); work (0.000)
H24: at (-3.993, -0.237, -3.382); relaxed (-3.993, -0.237, -3.382); force (-0.001, -0.020, 0.028); work (0.000)
H25: at (-4.896, -0.936, -2.175); relaxed (-4.896, -0.936, -2.175); force (-0.006, -0.004, 0.008); work (0.000)
H26: at (-4.009, -1.416, 0.015); relaxed (-4.009, -1.416, 0.015); force (-0.012, -0.002, 0.002); work (0.000)
H27: at (-2.208, -0.975, 1.619); relaxed (-2.208, -0.975, 1.619); force (0.001, 0.002, 0.007); work (0.000)

Sum of the work: 0.485 eV. Energy above the relaxed shape: 0.424 eV

NC(=O)[C@@H]1CC[C@@H](c2ccncc2)C1=O:

N1: at (3.713, 1.432, 0.373); relaxed (3.646, 1.475, 0.320); force (-3.523, 3.255, 1.331); work (0.153)
C2: at (3.397, 0.193, 0.080); relaxed (3.398, 0.158, 0.104); force (-2.232, -1.063, 1.832); work (0.039)
O3: at (4.181, -0.579, -0.320); relaxed (4.204, -0.613, -0.374); force (2.520, -2.841, -2.022); work (0.132)
C4: at (1.991, -0.331, 0.578); relaxed (2.026, -0.313, 0.571); force (2.861, 0.088, -0.756); work (0.054)
C5: at (1.694, -1.769, 0.135); relaxed (1.669, -1.735, 0.158); force (-0.719, 0.903, -0.285); work (0.021)
C6: at (0.141, -1.723, 0.122); relaxed (0.138, -1.738, 0.152); force (-0.152, -1.052, 1.985); work (0.038)
C7: at (-0.202, -0.367, -0.407); relaxed (-0.221, -0.392, -0.476); force (-1.514, -0.728, -3.787); work (0.154)
C8: at (-1.670, 0.158, -0.350); relaxed (-1.622, 0.125, -0.323); force (2.265, -1.900, 1.514); work (0.106)
C9: at (-2.642, -0.524, 0.396); relaxed (-2.599, -0.572, 0.379); force (2.799, -3.418, 0.334); work (0.139)
C10: at (-3.874, -0.009, 0.503); relaxed (-3.878, -0.033, 0.482); force (-1.816, -1.421, 0.875); work (0.011)
N11: at (-4.231, 1.122, -0.051); relaxed (-4.240, 1.131, -0.056); force (-1.177, 0.892, -0.119); work (0.010)
C12: at (-3.317, 1.752, -0.751); relaxed (-3.297, 1.794, -0.733); force (-0.116, 1.839, -0.490); work (0.033)
C13: at (-2.019, 1.324, -0.935); relaxed (-1.995, 1.340, -0.896); force (0.783, 1.689, -0.954); work (0.004)
C14: at (0.922, 0.505, 0.024); relaxed (0.861, 0.542, 0.072); force (-2.080, -2.121, 1.440); work (0.059)
O15: at (0.804, 1.668, 0.108); relaxed (0.813, 1.748, 0.110); force (0.585, 4.005, -0.068); work (0.163)
H16: at (2.852, 2.043, 0.493); relaxed (2.863, 2.093, 0.457); force (1.696, -0.701, -0.166); work (-0.005)
H17: at (4.476, 1.835, -0.082); relaxed (4.494, 1.844, -0.072); force (1.278, 0.497, -0.643); work (0.011)
H18: at (2.075, -0.202, 1.665); relaxed (2.009, -0.211, 1.661); force (-0.465, -0.088, -0.163); work (0.016)
H19: at (2.051, -1.925, -0.908); relaxed (2.062, -1.926, -0.840); force (-0.019, 0.041, 0.802); work (0.027)
H20: at (2.128, -2.498, 0.809); relaxed (2.095, -2.481, 0.822); force (-0.069, -0.143, -0.157); work (-0.001)
H21: at (-0.265, -1.718, 1.171); relaxed (-0.234, -1.777, 1.177); force (0.601, -0.371, -0.589); work (0.018)
H22: at (-0.282, -2.606, -0.362); relaxed (-0.284, -2.581, -0.392); force (-0.150, 0.408, -0.213); work (0.008)
H23: at (-0.015, -0.450, -1.533); relaxed (0.012, -0.450, -1.549); force (-0.103, 0.172, 0.893); work (-0.009)
H24: at (-2.402, -1.606, 0.831); relaxed (-2.390, -1.527, 0.839); force (-0.549, 2.643, -0.825); work (0.098)
H25: at (-4.625, -0.619, 1.034); relaxed (-4.648, -0.568, 1.023); force (0.162, 0.701, -0.214); work (0.017)
H26: at (-3.593, 2.742, -1.139); relaxed (-3.599, 2.738, -1.167); force (-0.060, -0.541, 0.016); work (0.001)
H27: at (-1.278, 1.969, -1.465); relaxed (-1.282, 1.932, -1.451); force (-0.803, -0.748, 0.432); work (0.018)

Sum of the work: 1.317 eV. Energy above the relaxed shape: 1.328 eV